**Computed reaction enthalpies from bond strengths (gas phase, 298.15 K, bond dissociation enthalpies in kcal/mol, ±0.5 kcal/mol)**

C=CC=CC(=O)C(=C)C + hydrogen fluoride, F -> C=CF + C=CC(=O)C(=C)C: ΔH 18.2 kcal/mol
  broken: C-C in C=CC=CC(=O)C(=C)C 117.5, F-H in hydrogen fluoride, F 136.3
  formed: C-F in C=CF 124.1, C-H in C=CC(=O)C(=C)C 111.5